Reaction enthalpies from bond strengths (calculated, gas phase, 298.15 K, bond dissociation enthalpies in kcal/mol, machine-learned potential, ±0.5 kcal/mol):

NCCC(=S)[N+](=O)[O-] + chlorine, ClCl → NCl + O=[N+]([O-])C(=S)CCCl; broken N-C in NCCC(=S)[N+](=O)[O-] 86.9, Cl-Cl in chlorine, ClCl 57.8; formed N-Cl in NCl 61.3, C-Cl in O=[N+]([O-])C(=S)CCCl 83.6; ΔH 144.7 - 144.9 = -0.2 kcal/mol

Nc1cnccc1[N+](=O)[O-] + water, O → hydroxylamine, NO + O=[N+]([O-])c1ccncc1; broken N-C in Nc1cnccc1[N+](=O)[O-] 109.7, O-H in water, O 118.6; formed N-O in hydroxylamine, NO 63.6, C-H in O=[N+]([O-])c1ccncc1 116.3; ΔH 228.3 - 179.9 = 48.4 kcal/mol